**Geometry, computed (gas phase, Å, at the energy minimum)**

53
C20H29N3O
N -2.7339 -2.7660 -2.3096
H -5.9108 0.8255 -0.0008
H -1.0121 1.1357 -1.5664
H 1.6208 0.9975 2.6355
C -3.8482 1.9736 -1.8161
H 1.6686 -4.5648 -0.2138
H 1.8656 -1.4702 2.8322
C -3.8510 0.2555 -0.1081
N -1.2566 0.1625 -1.4193
H 2.9163 -1.0156 -1.7529
H 4.4716 -0.1832 -1.7817
C 3.6139 -0.4187 0.2118
C -4.9416 1.2474 0.2664
C 2.3106 -3.7739 0.0863
H -5.5656 2.9930 -0.8950
H 1.8776 1.0759 -1.9923
H -0.4064 0.3096 1.8230
C 3.9659 -1.5800 2.3599
C -3.7425 0.4525 -1.6283
H 1.0057 -0.6754 -0.6766
O 2.3832 1.4841 -0.0156
H -4.5973 -0.0346 -2.1033
H -2.8554 2.4268 -1.8391
C 2.7648 1.1372 -1.3579
C -1.4430 -0.0720 0.0160
H -4.3272 2.2203 -2.7620
N -2.6107 0.5758 0.5957
C 3.9244 -1.7800 0.8289
C -4.6480 2.4910 -0.5958
C 1.0325 -0.4629 0.3918
H 3.3499 1.1727 2.3661
H -0.0047 1.4213 0.5203
H -4.1161 -0.7736 0.1421
C -2.5863 -1.6199 -2.2710
C -2.4496 -0.1525 -2.1962
H 2.9033 -0.6668 3.9851
H 3.4002 1.9413 -1.7229
H 4.4175 0.2390 0.5610
C 3.5007 -0.2206 -1.2916
H 0.9836 -1.4278 0.8914
H -2.4617 1.5800 0.6058
H -4.0634 3.2208 -0.0359
H 4.8647 -0.9986 2.5818
H -1.5892 -1.1507 0.1346
H -4.9480 1.4559 1.3350
C 2.3426 0.2601 0.7281
C 2.7507 -0.8367 2.9187
C 3.0224 -2.8598 0.4216
C -0.1935 0.3682 0.7556
H 4.0747 -2.5458 2.8527
H 4.9255 -2.0779 0.5052
H -2.2926 0.2007 -3.2172
C 2.4983 0.5045 2.2169
SMILES: C#C[C@@H]1CCC[C@@]2(CC[C@@H]3N[C@@H](C#N)[C@@H]4CCC[C@@H]4N3)OCC[C@H]12

53
C20H29N3O
H -2.7529 3.1868 0.1093
C 1.3903 -2.9869 -0.5478
H 0.1438 2.3078 0.0708
H 0.4777 0.6944 1.4287
C 2.6898 -0.6525 -1.8593
C 3.3162 -5.5474 -1.9590
H -2.1607 -0.6132 0.6989
C -0.8416 -2.7086 -1.3910
H 1.6065 -2.9518 -2.6795
C -1.7561 3.1510 0.5613
H -1.5617 5.3212 2.9999
H 3.9406 -2.1645 -2.7769
H -0.2504 4.5398 1.2088
N -0.6875 3.3155 -2.7572
N -2.4007 1.0971 1.8281
H 0.2290 -4.6259 -1.3931
H 3.4420 0.1322 -1.9425
C -2.1597 4.8270 2.2368
C 2.8305 -4.4445 -1.9064
C -0.2683 -0.0918 1.5555
H -3.7382 3.3319 2.4899
H -1.4669 5.2908 0.1842
H -0.4604 -2.2034 1.2543
C 0.3080 -1.4394 1.1125
C -1.8757 2.4492 1.9103
H 1.3774 0.5026 -0.5998
H 3.7429 -6.5177 -2.0154
H -1.0248 -2.8942 -2.4477
C -0.7785 2.8591 -1.6986
H -0.3213 -4.1134 0.1942
H 2.5794 -0.4303 0.2734
H 1.1219 -1.6967 1.7954
H -2.9911 5.4901 2.0060
H -2.5639 3.3054 3.7988
H 1.9596 -3.3498 0.3091
C -1.6006 0.3031 0.8938
C 0.8741 -1.5569 -0.3113
C 2.2609 -3.1000 -1.8136
H -0.8681 2.3833 2.3388
H -3.3431 1.1515 1.4542
H -0.4609 -0.1601 2.6271
H -0.9922 0.3662 -1.0539
C -1.3153 4.5475 0.9641
C -2.6786 3.4502 2.7268
C -0.8782 2.3019 -0.3434
C 1.8934 -0.4580 -0.5786
H -1.8050 -2.6521 -0.8802
C 3.3440 -2.0237 -1.8759
O -0.1679 -1.4478 -1.2945
H 2.0269 -0.5552 -2.7215
H 4.0168 -2.1373 -1.0209
N -1.4844 0.9764 -0.4111
C 0.0829 -3.7591 -0.7513
SMILES: C#C[C@@H]1CCC[C@@]2(CC[C@@H]3N[C@@H](C#N)[C@@H]4CCC[C@H]4N3)OCC[C@@H]12

40
C13H23N3O
C 0.9723 -0.3789 0.7833
C 2.7437 -0.7807 2.3274
C 3.5535 2.8848 1.2564
H 2.5033 1.2124 3.1757
H -4.6219 0.2736 -1.6035
N -4.2768 -1.2825 -2.9203
H -3.7749 -1.4577 -3.7829
H -2.3492 1.2439 -1.6166
H -2.6960 -0.6173 -0.0440
H 0.5632 2.4869 -0.0038
C 1.3890 -1.3410 1.8900
H -4.2144 0.7726 -3.2358
C 1.3210 0.9886 1.3705
H -4.5558 -2.1650 -1.0709
H -2.2343 -2.9387 -0.7109
C -2.4438 -2.2012 -1.4884
H 3.9561 0.8883 0.5306
C -3.9626 0.0620 -2.4496
N -0.7045 -0.7072 -0.6918
C -2.5086 0.2405 -2.0170
H -1.8474 0.1209 -2.8794
O 2.1946 3.1851 0.9506
C 3.7985 1.3953 1.4858
H -4.1091 -3.2770 -2.3528
H 1.4343 -2.3763 1.5555
H 3.0217 -1.0916 3.3330
H 0.5113 1.2756 2.0445
C -3.9008 -2.2920 -1.9370
H 4.1959 3.2527 0.4501
H 3.5221 -1.1409 1.6507
H 4.7165 1.2674 2.0617
H 3.7846 3.4505 2.1588
H 0.6586 -1.2753 2.6987
H 1.5402 -0.5698 -0.1338
C 2.6149 0.7511 2.1933
H -1.7820 -2.4144 -2.3322
C 1.5163 2.0976 0.3484
N -0.4570 -0.4716 0.5006
H 2.0680 1.7308 -0.5258
C -2.1406 -0.8017 -0.9692
SMILES: C1CC(/N=N/[C@@H]2CC[C@H]3CCOC[C@H]32)CCN1

18
C7H10O
H 2.0369 2.6005 -1.8570
H -0.2897 -2.4695 1.1352
O -0.8001 -0.7493 -1.6042
C 1.2677 1.9544 -1.4619
H 1.6714 -0.6832 1.7232
C -0.4664 -1.4471 1.4778
H -2.1185 -0.0647 1.3132
H -0.7008 -1.5029 2.5408
H -2.2896 -1.4427 0.2220
C 1.5059 1.1530 -0.4147
H 0.2984 1.9890 -1.9420
C 0.5279 0.2475 0.1644
C -1.5755 -0.7545 0.6675
H 2.4905 1.1550 0.0391
C -0.8530 0.0441 -0.4145
H -1.3614 0.9869 -0.6336
C 0.7338 -0.5930 1.1904
H -0.0774 -0.4235 -2.1458
SMILES: C=CC1=CCC[C@@H]1O

38
C12H21ClOS2Si
H -2.3489 1.0299 1.6604
C 0.3245 0.1341 -1.5240
H 0.7843 1.0971 0.2937
H -1.8892 -1.1321 -0.4188
H -4.5519 2.4346 1.1399
C -2.3848 0.6752 0.6247
S -2.9217 3.0524 -0.5210
C 2.8638 -0.3748 2.0355
H 3.5178 0.6125 -1.8023
C 2.8651 -2.2387 -0.3791
H 2.2673 -1.0939 2.5983
H 1.1214 0.6085 -2.1036
H 0.0625 -1.7754 0.8917
C 3.6350 0.6973 -0.7208
H -0.8438 2.1849 0.2709
C -1.7034 -0.6830 0.5540
H -0.0815 -0.3486 1.9010
H 3.8749 -2.5315 -0.0839
H 2.6362 0.6222 2.4168
H 4.6834 0.4974 -0.4931
C -3.8366 0.6402 0.1593
H -3.8725 0.2218 -0.8488
C -4.3150 2.0809 0.1382
H 3.4276 1.7316 -0.4412
H 2.7924 -2.3300 -1.4625
O 0.0200 -2.2557 -1.6524
H -0.2463 -1.0893 -3.2680
C 0.0165 -1.1791 -2.1984
C -0.2157 -0.7218 0.8829
H 3.9144 -0.5795 2.2479
Si 2.5314 -0.4995 0.2007
H -5.1782 2.2292 -0.5056
H -4.4518 0.0236 0.8111
S -1.1687 1.1921 -1.8880
Cl -2.5287 -1.7836 1.7221
H 2.1637 -2.9507 0.0550
C 0.7302 0.0603 -0.0553
C -1.6940 1.7412 -0.2372
SMILES: C[Si](C)(C)[C@@H]1C[C@@H](Cl)[C@@H]2CCS[C@@H]2S[C@@H]1C=O